# Proton affinities of C#CCC1NC1CC#N, calculated (isolated molecules, 298.15 K, from a machine-learned potential, ±2 kJ/mol)

| ion formed | atom | proton affinity (kJ/mol) |
| --- | --- | --- |
| C#CCC1[NH2+]C1CC#N | N | 910 |
| C#CCC1NC1CC#[NH+] | N | 810 |